Calculated isomers (isolated molecules, 298.15 K)

**C8H11NO2 (±0.5 kcal/mol)**

isomer,ΔH relative to the lowest isomer listed (kcal/mol)
C#CC[C@H](O)/C=C\NC(C)=O,0.0
C=C[C@H]1CCC=C[C@@H]1[N+](=O)[O-],40.2

**C14H20O (±0.2 kcal/mol)**

isomer,ΔH relative to the lowest isomer listed (kcal/mol)
OC[C@H]1CCCC[C@@H]1Cc1ccccc1,0.0
OC[C@H]1CCCC[C@H]1Cc1ccccc1,1.4

**C6H9N3O2 (±0.2 kcal/mol)**

isomer,ΔH relative to the lowest isomer listed (kcal/mol)
CO/C(CC(N)=O)=N/CC#N,0.0
CO/C(CC(N)=O)=N\CC#N,2.0

**C14H22N2S (±0.3 kcal/mol)**

isomer,ΔH relative to the lowest isomer listed (kcal/mol)
Cc1cncc(N(C)[C@H]2CC[C@H](C(C)C)S2)c1,0.0
Cc1cncc(N(C)[C@H]2CC[C@@H](C(C)C)S2)c1,0.6